**Electron affinities of radicals (computed, gas phase, 298.15 K, machine-learned potential, ±0.03 eV)**

radical	anion	electron affinity (eV)
CSC[N]C(=O)c1cccc([N+](=O)[O-])c1	CSC[N-]C(=O)c1cccc([N+](=O)[O-])c1	3.521